# Acidities, computed (isolated molecules, 298.15 K, machine-learned potential, ±1.9 kJ/mol)

## NC(S)C(=O)OCCl

ion formed: atom; deprotonation enthalpy (kJ/mol)
- NC([S-])C(=O)OCCl: S; 1419
- N[C-](S)C(=O)OCCl: C; 1474

## NC(=O)C1CC(CO)CCC1=O

- NC(=O)[C-]1CC(CO)CCC1=O: C; 1410
- [NH-]C(=O)C1CC(CO)CCC1=O: N; 1462
- NC(=O)C1CC(CO)C[CH-]C1=O: C; 1465
- NC(=O)C1CC(C[O-])CCC1=O: O; 1530

## COC1CCCC(S)O1

- COC1CCCC([S-])O1: S; 1444

## CN(C)c1c[nH]c(C(C)(C)C)n1

- CN(C)c1c[n-]c(C(C)(C)C)n1: N; 1459

## C1CNC2CC2SC1

- C1C[N-]C2CC2SC1: N; 1600

## CC([SiH3])OS(C)(=O)=O

- [CH2-]S(=O)(=O)OC(C)[SiH3]: C; 1497

## O=COCCO

- O=COCC[O-]: O; 1539

## C#CCn1cncn1

- [C-]#CCn1cncn1: C; 1516